# Conformers (computed, gas phase, atoms numbered as in the SMILES, hydrogens last, ±0.1 kcal/mol)

## CC[C@@H](O)CN

conformer: shape | ΔE (kcal/mol)
1: C1-C2-C3-O4 62°; C2-C3-O4-H13 161°; C2-C3-C5-N6 -174°; C3-C5-N6-H16 -77°; hydrogen bond O4-H···N6 2.17 Å | 0.00
2: C1-C2-C3-O4 171°; C2-C3-O4-H13 161°; C2-C3-C5-N6 -174°; C3-C5-N6-H16 -77°; hydrogen bond O4-H···N6 2.16 Å | 0.73
3: C1-C2-C3-O4 61°; C2-C3-O4-H13 86°; C2-C3-C5-N6 -70°; C3-C5-N6-H16 -159°; hydrogen bond O4-H···N6 2.18 Å | 0.89
4: C1-C2-C3-O4 175°; C2-C3-O4-H13 83°; C2-C3-C5-N6 -66°; C3-C5-N6-H16 -160°; hydrogen bond O4-H···N6 2.23 Å | 1.38
5: C1-C2-C3-O4 62°; C2-C3-O4-H13 -71°; C2-C3-C5-N6 175°; C3-C5-N6-H16 177° | 2.22

## CC[C@@H](O)CS

1: C1-C2-C3-O4 60°; C2-C3-O4-H13 171°; C2-C3-C5-S6 -176°; C3-C5-S6-H16 -67° | 0.00
2: C1-C2-C3-O4 -62°; C2-C3-O4-H13 173°; C2-C3-C5-S6 -179°; C3-C5-S6-H16 -65° | 0.79
3: C1-C2-C3-O4 62°; C2-C3-O4-H13 75°; C2-C3-C5-S6 -69°; C3-C5-S6-H16 73° | 0.88
4: C1-C2-C3-O4 177°; C2-C3-O4-H13 72°; C2-C3-C5-S6 -65°; C3-C5-S6-H16 73° | 1.02
5: C1-C2-C3-O4 63°; C2-C3-O4-H13 -70°; C2-C3-C5-S6 173°; C3-C5-S6-H16 57° | 1.66

## CC[C@@H](O)S(C)(=O)=O

1: C1-C2-C3-O4 67°; C2-C3-O4-H15 177°; C2-C3-S5-C6 -56° | 0.00
2: C1-C2-C3-O4 63°; C2-C3-O4-H15 63°; C2-C3-S5-C6 173° | 0.18
3: C1-C2-C3-O4 175°; C2-C3-O4-H15 173°; C2-C3-S5-C6 -50°; hydrogen bond O4-H···O8 2.25 Å | 0.94
4: C1-C2-C3-O4 -56°; C2-C3-O4-H15 70°; C2-C3-S5-C6 165° | 1.03
5: C1-C2-C3-O4 -41°; C2-C3-O4-H15 -179°; C2-C3-S5-C6 -60° | 2.32